# Computed bond dissociation enthalpies (gas phase, 298.15 K, machine-learned potential, ±2 kJ/mol)

## CS(=O)CCC(Br)c1ccncc1

bond	radicals formed	bond dissociation enthalpy (kJ/mol)
C-H	CS(=O)CCC(Br)c1[c]cncc1 + [H]	477.6
C-H	CS(=O)CCC(Br)c1c[c]ncc1 + [H]	449.3
C-C	CS(=O)CC[CH]Br + [c]1ccncc1	425.2
C-H	[CH2]S(=O)CCC(Br)c1ccncc1 + [H]	424.5
C-H	CS(=O)[CH]CC(Br)c1ccncc1 + [H]	412.0
C-H	CS(=O)C[CH]C(Br)c1ccncc1 + [H]	397.4
C-C	[CH2]S(C)=O + [CH2]C(Br)c1ccncc1	373.9
C-H	CS(=O)CC[C](Br)c1ccncc1 + [H]	366.2
C-C	[CH2]CS(C)=O + Br[CH]c1ccncc1	328.2
C-Br	CS(=O)CC[CH]c1ccncc1 + [Br]	252.0
C-S	C[S]=O + [CH2]CC(Br)c1ccncc1	233.0
C-S	[CH3] + O=[S]CCC(Br)c1ccncc1	231.9

## CCNCC(N)=O

bond	radicals formed	bond dissociation enthalpy (kJ/mol)
N-H	CCNCC([NH])=O + [H]	476.7
C-H	[CH2]CNCC(N)=O + [H]	425.8
C-N	CCNC[C]=O + [NH2]	417.3
N-H	CC[N]CC(N)=O + [H]	392.8
C-H	C[CH]NCC(N)=O + [H]	388.6
C-H	CCN[CH]C(N)=O + [H]	360.4
C-C	[CH3] + [CH2]NCC(N)=O	350.3
C-N	[CH2]C + [NH]CC(N)=O	344.7
C-C	[CH2]NCC + N[C]=O	341.8
C-N	CC[NH] + [CH2]C(N)=O	340.4

## C=CCC=NCOC(C)=O

bond	radicals formed	bond dissociation enthalpy (kJ/mol)
C-H	[CH]=CCC=NCOC(C)=O + [H]	465.3
C-H	C=[C]CC=NCOC(C)=O + [H]	451.7
C-H	[CH2]C(=O)OCN=CCC=C + [H]	412.6
C-H	C=CC[C]=NCOC(C)=O + [H]	411.7
C-O	C=CCC=NC[O] + C[C]=O	410.0
C-C	C=CCC=NCO[C]=O + [CH3]	397.1
C-C	[CH]=C + [CH2]C=NCOC(C)=O	376.7
C-H	C=CCC=N[CH]OC(C)=O + [H]	355.2
C-H	C=C[CH]C=NCOC(C)=O + [H]	336.3
C-O	[CH2]N=CCC=C + CC([O])=O	330.1
C-C	[CH2]C=C + [CH]=NCOC(C)=O	323.1
C-N	C=CCC=[N] + [CH2]OC(C)=O	319.6